Geometry and vibrations (calculated, isolated molecules, Å, at the energy minimum)

CCN[C@@]1(CN)C[C@H]1NS(=O)(=O)[C@H]1C[C@@H]2CCCO[C@@H]2O1, C13H25N3O4S:

46
CCN[C@@]1(CN)C[C@H]1NS(=O)(=O)[C@H]1C[C@@H]2CCCO[C@@H]2O1
C -2.246 -4.485 -1.761
C -0.837 -3.938 -1.869
N -0.630 -2.916 -0.839
C 0.686 -2.334 -0.763
C 1.700 -2.996 0.135
N 1.991 -4.355 -0.317
C 1.185 -1.618 -1.988
C 0.721 -0.821 -0.801
N -0.568 -0.193 -0.830
S -0.825 1.125 -1.765
O 0.196 1.256 -2.755
O -2.209 1.110 -2.134
C -0.596 2.458 -0.580
C -1.705 2.488 0.482
C -0.917 2.741 1.762
C -0.626 4.224 1.982
C 0.561 4.407 2.917
C 1.753 3.665 2.350
O 1.475 2.270 2.230
C 0.367 1.970 1.465
O 0.634 2.273 0.084
H -2.979 -3.687 -1.863
H -2.401 -4.969 -0.795
H -2.430 -5.227 -2.536
H -0.700 -3.464 -2.840
H -0.108 -4.747 -1.784
H -0.861 -3.313 0.064
H 2.584 -2.350 0.191
H 1.287 -3.061 1.145
H 2.641 -4.803 0.314
H 2.438 -4.326 -1.225
H 2.246 -1.643 -2.194
H 0.546 -1.583 -2.857
H 1.459 -0.303 -0.205
H -1.310 -0.884 -0.933
H -0.547 3.362 -1.190
H -2.443 3.257 0.269
H -2.214 1.526 0.517
H -1.406 2.317 2.640
H -1.520 4.718 2.364
H -0.390 4.692 1.022
H 0.331 4.010 3.909
H 0.808 5.463 3.031
H 2.618 3.724 3.006
H 2.025 4.068 1.372
H 0.216 0.894 1.572

Frequencies (harmonic, cm-1): 19, 27, 44, 44, 53, 74, 90, 117, 140, 150, 168, 181, 191, 214, 253, 257, 262, 274, 294, 320, 321, 352, 364, 395, 410, 434, 452, 466, 477, 523, 540, 587, 624, 639, 653, 692, 720, 736, 775, 800, 812, 826, 848, 889, 893, 898, 911, 924, 937, 940, 963, 964, 966, 990, 1003, 1017, 1031, 1056, 1057, 1071, 1075, 1093, 1098, 1116, 1118, 1147, 1155, 1172, 1179, 1194, 1196, 1209, 1224, 1233, 1247, 1272, 1282, 1292, 1299, 1304, 1317, 1319, 1337, 1346, 1359, 1366, 1376, 1380, 1389, 1395, 1396, 1413, 1420, 1434, 1440, 1441, 1481, 1485, 1495, 1496, 1499, 1507, 1510, 1516, 1528, 1533, 1656, 2984, 3027, 3034, 3036, 3037, 3041, 3048, 3058, 3067, 3072, 3082, 3084, 3089, 3094, 3113, 3124, 3128, 3136, 3145, 3184, 3243, 3435, 3497, 3505, 3586
Zero-point energy: 1045.0 kJ/mol
Entropy at 298.15 K (vibrations below 60 cm^-1 counted as 60): 632.7 J/(mol K)
Rotational constants (GHz): 0.481, 0.163, 0.141

C=C[C@@H](N/C=C/Oc1ccccc1)NC(C)=O, C13H16N2O2:

33
C=C[C@@H](N/C=C/Oc1ccccc1)NC(C)=O
C 4.099 0.626 -1.557
C 3.257 1.616 -1.268
C 2.476 1.766 0.005
N 1.173 2.361 -0.266
C 0.290 1.541 -0.984
C -0.943 1.246 -0.576
O -1.824 0.623 -1.432
C -2.553 -0.414 -0.913
C -3.666 -0.809 -1.653
C -4.443 -1.866 -1.208
C -4.123 -2.532 -0.027
C -3.012 -2.131 0.701
C -2.216 -1.073 0.264
N 2.402 0.503 0.722
C 1.817 0.469 1.952
C 1.612 -0.898 2.551
O 1.507 1.491 2.544
H 4.296 -0.185 -0.870
H 4.637 0.617 -2.494
H 3.106 2.425 -1.971
H 2.987 2.472 0.660
H 0.769 2.657 0.614
H 0.641 1.183 -1.944
H -1.346 1.553 0.383
H -3.901 -0.276 -2.563
H -5.307 -2.168 -1.784
H -4.733 -3.354 0.318
H -2.751 -2.643 1.617
H -1.342 -0.776 0.825
H 2.408 -0.345 0.181
H 1.738 -1.703 1.830
H 2.332 -1.032 3.357
H 0.616 -0.944 2.983

Frequencies (harmonic, cm-1): 16, 21, 32, 40, 64, 73, 80, 125, 141, 170, 205, 232, 259, 302, 332, 377, 396, 420, 454, 491, 511, 528, 574, 593, 597, 623, 629, 638, 703, 754, 767, 819, 827, 835, 855, 906, 909, 948, 955, 979, 980, 998, 1006, 1016, 1027, 1043, 1045, 1061, 1097, 1108, 1151, 1171, 1172, 1186, 1198, 1259, 1273, 1297, 1315, 1322, 1330, 1352, 1354, 1396, 1409, 1458, 1476, 1488, 1491, 1502, 1528, 1534, 1638, 1650, 1694, 1733, 1742, 3056, 3079, 3138, 3151, 3154, 3154, 3180, 3180, 3182, 3190, 3202, 3207, 3213, 3244, 3532, 3628
Zero-point energy: 712.8 kJ/mol
Entropy at 298.15 K (vibrations below 60 cm^-1 counted as 60): 560.7 J/(mol K)
Rotational constants (GHz): 0.786, 0.236, 0.206

C=C[C@@H](N/C=C\Oc1ccccc1)NC(C)=O, C13H16N2O2:

33
C=C[C@@H](N/C=C\Oc1ccccc1)NC(C)=O
C 2.794 0.838 -3.065
C 2.802 -0.166 -2.192
C 2.391 -0.060 -0.751
N 1.796 1.228 -0.464
C 1.524 1.484 0.881
C 0.353 1.942 1.321
O -0.673 2.175 0.416
C -1.756 1.336 0.488
C -2.839 1.667 -0.324
C -3.960 0.852 -0.335
C -4.014 -0.289 0.463
C -2.931 -0.605 1.271
C -1.793 0.200 1.289
N 1.523 -1.185 -0.430
C 1.521 -1.766 0.806
C 0.461 -2.821 1.012
O 2.343 -1.486 1.660
H 2.500 1.835 -2.774
H 3.105 0.678 -4.087
H 3.122 -1.155 -2.497
H 3.259 -0.176 -0.101
H 0.977 1.397 -1.034
H 2.333 1.309 1.576
H 0.156 2.197 2.351
H -2.781 2.557 -0.933
H -4.798 1.111 -0.968
H -4.891 -0.920 0.453
H -2.962 -1.487 1.897
H -0.947 -0.055 1.911
H 0.744 -1.365 -1.041
H -0.473 -2.563 0.515
H 0.293 -2.939 2.078
H 0.819 -3.768 0.610

Frequencies (harmonic, cm-1): 12, 22, 34, 42, 69, 71, 89, 108, 118, 195, 212, 231, 282, 298, 345, 397, 414, 422, 468, 488, 511, 527, 558, 618, 621, 625, 644, 668, 705, 726, 763, 768, 812, 841, 845, 909, 917, 946, 960, 982, 984, 998, 1010, 1016, 1023, 1041, 1054, 1060, 1069, 1098, 1103, 1168, 1171, 1186, 1195, 1251, 1263, 1280, 1320, 1324, 1331, 1354, 1366, 1403, 1412, 1451, 1473, 1489, 1490, 1497, 1528, 1536, 1637, 1649, 1695, 1727, 1750, 3051, 3084, 3127, 3157, 3163, 3173, 3181, 3189, 3200, 3203, 3207, 3212, 3221, 3252, 3528, 3621
Zero-point energy: 713.2 kJ/mol
Entropy at 298.15 K (vibrations below 60 cm^-1 counted as 60): 557.6 J/(mol K)
Rotational constants (GHz): 0.643, 0.318, 0.271

O=C[C@@H]1CSC[C@@H]2SCC[C@H](CCO)[C@H]2[C@@]1([N+](=O)[O-])C(F)(F)F, C13H18F3NO4S2:

41
O=C[C@@H]1CSC[C@@H]2SCC[C@H](CCO)[C@H]2[C@@]1([N+](=O)[O-])C(F)(F)F
O -1.105 1.474 -2.813
C -1.949 0.617 -2.727
C -1.806 -0.664 -1.933
C -3.079 -0.938 -1.125
S -3.850 0.517 -0.383
C -2.423 1.409 0.272
C -1.320 0.547 0.900
S -0.800 1.568 2.319
C 0.529 0.578 3.057
C 1.033 -0.489 2.098
C 1.212 0.018 0.665
C 2.093 1.273 0.613
C 3.501 1.037 1.129
O 4.151 -0.047 0.479
C -0.143 0.272 -0.072
C -0.469 -0.794 -1.166
N 0.614 -0.705 -2.282
O 1.555 0.043 -2.131
O 0.438 -1.430 -3.248
C -0.343 -2.268 -0.672
F 0.923 -2.665 -0.589
F -0.970 -3.132 -1.469
F -0.889 -2.406 0.541
H -2.903 0.694 -3.272
H -1.756 -1.436 -2.704
H -2.910 -1.701 -0.371
H -3.840 -1.327 -1.800
H -1.995 2.058 -0.491
H -2.867 2.052 1.032
H -1.748 -0.372 1.295
H 1.322 1.282 3.310
H 0.168 0.130 3.981
H 1.991 -0.863 2.462
H 0.352 -1.337 2.112
H 1.766 -0.748 0.134
H 2.154 1.607 -0.425
H 1.637 2.090 1.175
H 4.085 1.955 1.026
H 3.496 0.774 2.187
H 4.162 0.136 -0.463
H -0.019 1.190 -0.648

Frequencies (harmonic, cm-1): 36, 44, 69, 73, 82, 97, 104, 131, 143, 151, 161, 180, 192, 199, 215, 228, 238, 253, 263, 282, 296, 304, 319, 323, 344, 382, 388, 405, 420, 459, 483, 533, 557, 565, 590, 596, 631, 680, 691, 711, 744, 748, 775, 787, 803, 835, 844, 874, 884, 902, 923, 936, 954, 991, 992, 1010, 1032, 1055, 1067, 1089, 1090, 1098, 1112, 1136, 1149, 1170, 1191, 1206, 1217, 1227, 1236, 1237, 1256, 1266, 1269, 1272, 1302, 1321, 1330, 1340, 1345, 1351, 1368, 1376, 1381, 1387, 1397, 1402, 1416, 1425, 1427, 1483, 1489, 1490, 1503, 1509, 1529, 1628, 1782, 2965, 3023, 3050, 3055, 3057, 3060, 3065, 3078, 3081, 3084, 3100, 3100, 3106, 3112, 3127, 3138, 3148, 3828
Zero-point energy: 833.5 kJ/mol
Entropy at 298.15 K (vibrations below 60 cm^-1 counted as 60): 644.7 J/(mol K)
Rotational constants (GHz): 0.293, 0.232, 0.181

O=C[C@@H]1CSC[C@H]2SCC[C@@H](CCO)[C@@H]2[C@@]1([N+](=O)[O-])C(F)(F)F, C13H18F3NO4S2:

41
O=C[C@@H]1CSC[C@H]2SCC[C@@H](CCO)[C@@H]2[C@@]1([N+](=O)[O-])C(F)(F)F
O -0.531 4.243 0.959
C 0.500 3.699 1.255
C 1.028 2.472 0.500
C 1.207 2.936 -0.958
S 2.691 2.310 -1.758
C 2.554 0.572 -1.301
C 1.127 0.016 -1.390
S 1.338 -1.619 -2.160
C -0.388 -2.167 -2.300
C -1.308 -1.346 -1.408
C -0.748 -1.112 -0.004
C -0.369 -2.426 0.692
C -1.532 -3.385 0.831
O -2.573 -2.708 1.523
C 0.469 -0.124 -0.003
C 0.124 1.222 0.738
N -1.302 1.607 0.378
O -2.112 1.762 1.268
O -1.529 1.716 -0.818
C 0.197 0.928 2.264
F 1.459 0.567 2.557
F -0.594 -0.058 2.655
F -0.069 1.992 3.019
H 1.155 4.101 2.044
H 2.006 2.223 0.913
H 0.319 2.719 -1.542
H 1.331 4.019 -0.972
H 2.957 0.411 -0.301
H 3.213 0.055 -1.999
H 0.525 0.626 -2.059
H -0.700 -2.099 -3.340
H -0.397 -3.218 -2.012
H -2.267 -1.858 -1.325
H -1.517 -0.386 -1.877
H -1.559 -0.689 0.585
H 0.440 -2.921 0.150
H 0.006 -2.201 1.691
H -1.882 -3.720 -0.150
H -1.207 -4.268 1.388
H -3.305 -3.312 1.649
H 1.243 -0.581 0.616

Frequencies (harmonic, cm-1): 42, 43, 54, 71, 78, 95, 127, 135, 138, 144, 161, 168, 195, 204, 217, 229, 234, 250, 256, 268, 292, 304, 313, 323, 342, 374, 385, 403, 408, 428, 454, 481, 542, 575, 584, 603, 663, 677, 696, 729, 743, 780, 784, 791, 827, 851, 872, 879, 894, 913, 926, 946, 964, 975, 986, 1007, 1037, 1048, 1062, 1084, 1089, 1106, 1107, 1133, 1152, 1179, 1181, 1195, 1215, 1225, 1236, 1241, 1256, 1263, 1269, 1284, 1292, 1308, 1318, 1329, 1339, 1341, 1352, 1359, 1378, 1388, 1396, 1408, 1415, 1426, 1455, 1482, 1486, 1487, 1504, 1507, 1536, 1621, 1781, 2968, 3008, 3042, 3045, 3056, 3057, 3061, 3062, 3077, 3082, 3095, 3097, 3100, 3108, 3110, 3119, 3147, 3860
Zero-point energy: 832.5 kJ/mol
Entropy at 298.15 K (vibrations below 60 cm^-1 counted as 60): 648.0 J/(mol K)
Rotational constants (GHz): 0.292, 0.236, 0.167

COc1cc(Cl)c(C)cc1OC/C=N/c1ncc(Cl)nc1OCN, C15H16Cl2N4O3:

40
COc1cc(Cl)c(C)cc1OC/C=N/c1ncc(Cl)nc1OCN
C -3.257 -4.634 -1.811
O -2.153 -3.757 -1.699
C -2.428 -2.432 -1.731
C -3.694 -1.890 -1.866
C -3.855 -0.503 -1.888
Cl -5.467 0.121 -2.052
C -2.787 0.369 -1.780
C -2.964 1.858 -1.795
C -1.511 -0.199 -1.647
C -1.320 -1.569 -1.618
O -0.114 -2.189 -1.484
C 1.019 -1.356 -1.353
C 1.036 -0.629 -0.040
N 1.683 0.459 0.075
C 1.629 1.108 1.316
N 0.493 1.181 1.980
C 0.470 1.884 3.122
C 1.613 2.509 3.572
Cl 1.575 3.432 5.029
N 2.778 2.439 2.932
C 2.799 1.747 1.810
O 3.924 1.607 1.116
C 5.102 2.297 1.638
N 5.670 1.737 2.805
H -3.779 -4.491 -2.759
H -3.958 -4.493 -0.987
H -2.846 -5.636 -1.770
H -4.566 -2.518 -1.954
H -3.397 2.192 -2.737
H -2.007 2.356 -1.657
H -3.637 2.178 -1.001
H -0.669 0.472 -1.556
H 1.872 -2.032 -1.395
H 1.102 -0.645 -2.177
H 0.493 -1.086 0.791
H -0.463 1.948 3.662
H 4.824 3.330 1.824
H 5.796 2.231 0.808
H 5.055 1.829 3.599
H 5.938 0.773 2.681

Frequencies (harmonic, cm-1): 6, 14, 21, 48, 57, 70, 78, 97, 104, 126, 142, 151, 170, 174, 182, 208, 227, 235, 259, 263, 294, 308, 321, 328, 362, 393, 403, 422, 430, 447, 465, 475, 499, 508, 546, 579, 613, 641, 647, 648, 663, 688, 728, 734, 787, 803, 824, 834, 851, 872, 884, 901, 915, 933, 986, 1004, 1030, 1062, 1069, 1086, 1099, 1127, 1165, 1174, 1182, 1206, 1213, 1218, 1246, 1254, 1280, 1290, 1292, 1299, 1305, 1340, 1372, 1381, 1397, 1402, 1416, 1433, 1452, 1476, 1479, 1488, 1493, 1503, 1507, 1508, 1517, 1555, 1575, 1603, 1628, 1655, 1669, 1708, 3021, 3042, 3049, 3067, 3090, 3105, 3106, 3107, 3132, 3161, 3172, 3206, 3218, 3232, 3545, 3641
Zero-point energy: 798.0 kJ/mol
Entropy at 298.15 K (vibrations below 60 cm^-1 counted as 60): 680.3 J/(mol K)
Rotational constants (GHz): 0.331, 0.081, 0.072